**Vibrations (computed, isolated molecules, harmonic)**

COC[C@H]1C(=O)OC[C@H]1O, C6H10O4

Vibrational wavenumbers, cm⁻¹: 68, 89, 112, 130, 176, 228, 267, 303, 344, 406, 488, 534, 603, 638, 727, 785, 828, 902, 946, 1004, 1014, 1023, 1083, 1133, 1158, 1179, 1191, 1203, 1231, 1242, 1261, 1273, 1287, 1343, 1371, 1408, 1421, 1446, 1485, 1501, 1514, 1515, 1531, 1843, 3006, 3018, 3052, 3065, 3068, 3071, 3080, 3148, 3154, 3786
Zero-point energy: 434.7 kJ/mol
Entropy at 298.15 K (vibrations below 60 cm^-1 counted as 60): 409.8 J/(mol K)
Rotational constants (GHz): 2.264, 0.978, 0.751

COC[C@H]1C(=O)OC[C@H]1OC(C)=O, C8H12O5

Vibrational wavenumbers, cm⁻¹: 37, 48, 65, 81, 96, 111, 123, 172, 203, 224, 258, 298, 332, 386, 433, 507, 582, 607, 628, 647, 731, 775, 856, 886, 930, 970, 994, 1020, 1038, 1049, 1074, 1094, 1125, 1157, 1177, 1187, 1197, 1235, 1238, 1267, 1270, 1282, 1324, 1359, 1388, 1407, 1418, 1435, 1480, 1483, 1487, 1501, 1513, 1517, 1529, 1803, 1851, 3000, 3015, 3044, 3057, 3063, 3067, 3071, 3142, 3146, 3148, 3165, 3184
Zero-point energy: 532.2 kJ/mol
Entropy at 298.15 K (vibrations below 60 cm^-1 counted as 60): 490.2 J/(mol K)
Rotational constants (GHz): 0.844, 0.696, 0.452

COC[C@H]1C(=O)OC[C@@H]1OC(C)=O, C8H12O5

Vibrational wavenumbers, cm⁻¹: 39, 49, 66, 85, 86, 109, 130, 160, 211, 224, 276, 288, 318, 373, 447, 524, 566, 613, 656, 673, 752, 762, 856, 882, 926, 949, 1008, 1028, 1046, 1062, 1074, 1090, 1127, 1140, 1170, 1188, 1206, 1225, 1236, 1270, 1282, 1290, 1320, 1352, 1383, 1407, 1416, 1430, 1481, 1482, 1488, 1501, 1509, 1512, 1528, 1796, 1850, 3001, 3006, 3051, 3066, 3067, 3092, 3119, 3124, 3143, 3147, 3157, 3183
Zero-point energy: 532.8 kJ/mol
Entropy at 298.15 K (vibrations below 60 cm^-1 counted as 60): 489.7 J/(mol K)
Rotational constants (GHz): 1.180, 0.549, 0.458

COC[C@H]1C(=O)OC[C@H]1c1ccc([N+](=O)[O-])cc1, C12H13NO5

Vibrational wavenumbers, cm⁻¹: 31, 37, 49, 69, 74, 116, 130, 143, 162, 200, 233, 259, 293, 311, 326, 365, 402, 418, 472, 514, 530, 584, 620, 629, 639, 704, 727, 756, 774, 805, 855, 858, 871, 880, 945, 964, 987, 1002, 1011, 1036, 1040, 1082, 1087, 1128, 1134, 1138, 1174, 1176, 1194, 1207, 1219, 1231, 1240, 1252, 1259, 1308, 1327, 1341, 1347, 1382, 1387, 1403, 1433, 1455, 1483, 1501, 1512, 1527, 1528, 1537, 1586, 1650, 1654, 1848, 2997, 3003, 3037, 3052, 3062, 3064, 3106, 3138, 3144, 3191, 3197, 3234, 3235
Zero-point energy: 640.1 kJ/mol
Entropy at 298.15 K (vibrations below 60 cm^-1 counted as 60): 538.5 J/(mol K)
Rotational constants (GHz): 0.669, 0.263, 0.221

COC[C@H]1COC(=O)[C@@H]1C(=O)O, C7H10O5

Vibrational wavenumbers, cm⁻¹: 47, 66, 86, 100, 146, 194, 213, 234, 278, 302, 342, 426, 446, 577, 605, 625, 660, 702, 755, 800, 888, 925, 956, 973, 1007, 1059, 1079, 1130, 1163, 1175, 1192, 1200, 1226, 1235, 1259, 1268, 1278, 1306, 1373, 1379, 1419, 1430, 1453, 1484, 1502, 1514, 1530, 1534, 1801, 1839, 2987, 3006, 3040, 3053, 3066, 3077, 3091, 3148, 3156, 3516
Zero-point energy: 462.5 kJ/mol
Entropy at 298.15 K (vibrations below 60 cm^-1 counted as 60): 445.6 J/(mol K)
Rotational constants (GHz): 1.276, 0.733, 0.542

COC[C@H]1COC(=O)[C@H]1C(C)C, C9H16O3

Vibrational wavenumbers, cm⁻¹: 58, 75, 90, 108, 138, 183, 206, 228, 233, 250, 266, 319, 320, 361, 406, 471, 491, 561, 616, 720, 749, 830, 891, 902, 935, 948, 978, 1000, 1014, 1019, 1042, 1098, 1137, 1150, 1165, 1179, 1190, 1205, 1215, 1226, 1247, 1261, 1268, 1305, 1326, 1350, 1368, 1392, 1406, 1407, 1425, 1439, 1483, 1495, 1500, 1501, 1510, 1515, 1526, 1529, 1532, 1840, 2974, 2994, 2999, 3028, 3029, 3032, 3039, 3056, 3060, 3098, 3100, 3105, 3118, 3146, 3152, 3155
Zero-point energy: 644.1 kJ/mol
Entropy at 298.15 K (vibrations below 60 cm^-1 counted as 60): 467.0 J/(mol K)
Rotational constants (GHz): 1.218, 0.683, 0.516